Calculated isomers of C11H13NO2S (isolated molecules, 298.15 K, machine-learned potential, ±0.011 eV)

{"isomer": "O=C(c1ccsc1)[C@H]1C[C@@H]2CCN[C@@H]2O1", "relative_enthalpy_ev": 0.000}
{"isomer": "O=C(c1ccsc1)[C@H]1C[C@H]2CCN[C@H]2O1", "relative_enthalpy_ev": 0.015}
{"isomer": "O=C(c1ccsc1)[C@H]1C[C@@H]2CCN[C@H]2O1", "relative_enthalpy_ev": 0.730}
{"isomer": "O=C(c1ccsc1)[C@H]1C[C@H]2CCN[C@@H]2O1", "relative_enthalpy_ev": 0.747}